**Calculated bond lengths and angles (gas phase, atoms numbered as in the SMILES, hydrogens last)**

NCC(=C=O)C(F)F:

{"bond": "N1-C2", "length_angstrom": 1.452}
{"bond": "C2-C3", "length_angstrom": 1.524}
{"bond": "C3=C4", "length_angstrom": 1.316}
{"bond": "C4=O5", "length_angstrom": 1.160}
{"bond": "C3-C6", "length_angstrom": 1.482}
{"bond": "C6-F7", "length_angstrom": 1.368}
{"bond": "C6-F8", "length_angstrom": 1.363}

{"angle": "N1-C2-C3", "value_degrees": 116.3}
{"angle": "C2-C3-C4", "value_degrees": 120.8}
{"angle": "C2-C3-C6", "value_degrees": 120.6}
{"angle": "C4-C3-C6", "value_degrees": 118.6}
{"angle": "C3-C4-O5", "value_degrees": 178.5}
{"angle": "C3-C6-F7", "value_degrees": 110.6}
{"angle": "C3-C6-F8", "value_degrees": 110.5}
{"angle": "F7-C6-F8", "value_degrees": 105.2}

C=CO[C@H](F)/C=C/CO:

{"bond": "C1=C2", "length_angstrom": 1.330}
{"bond": "C2-O3", "length_angstrom": 1.369}
{"bond": "O3-C4", "length_angstrom": 1.386}
{"bond": "C4-F5", "length_angstrom": 1.386}
{"bond": "C4-C6", "length_angstrom": 1.486}
{"bond": "C6=C7", "length_angstrom": 1.331}
{"bond": "C7-C8", "length_angstrom": 1.495}
{"bond": "C8-O9", "length_angstrom": 1.421}

{"angle": "C1-C2-O3", "value_degrees": 127.3}
{"angle": "C2-O3-C4", "value_degrees": 116.8}
{"angle": "O3-C4-F5", "value_degrees": 109.2}
{"angle": "O3-C4-C6", "value_degrees": 108.5}
{"angle": "F5-C4-C6", "value_degrees": 109.1}
{"angle": "C4-C6-C7", "value_degrees": 122.4}
{"angle": "C6-C7-C8", "value_degrees": 123.6}
{"angle": "C7-C8-O9", "value_degrees": 111.6}

C=CO[C@H](F)/C=C\CO:

{"bond": "C1=C2", "length_angstrom": 1.330}
{"bond": "C2-O3", "length_angstrom": 1.369}
{"bond": "O3-C4", "length_angstrom": 1.381}
{"bond": "C4-F5", "length_angstrom": 1.403}
{"bond": "C4-C6", "length_angstrom": 1.495}
{"bond": "C6=C7", "length_angstrom": 1.333}
{"bond": "C7-C8", "length_angstrom": 1.498}
{"bond": "C8-O9", "length_angstrom": 1.410}

{"angle": "C1-C2-O3", "value_degrees": 127.5}
{"angle": "C2-O3-C4", "value_degrees": 117.0}
{"angle": "O3-C4-F5", "value_degrees": 108.9}
{"angle": "O3-C4-C6", "value_degrees": 107.4}
{"angle": "F5-C4-C6", "value_degrees": 109.6}
{"angle": "C4-C6-C7", "value_degrees": 126.3}
{"angle": "C6-C7-C8", "value_degrees": 129.1}
{"angle": "C7-C8-O9", "value_degrees": 115.8}

Nc1cccc(OCC=O)c1:

{"bond": "N1-C2", "length_angstrom": 1.393}
{"bond": "C2:C3", "length_angstrom": 1.401}
{"bond": "C3:C4", "length_angstrom": 1.382}
{"bond": "C4:C5", "length_angstrom": 1.396}
{"bond": "C5:C6", "length_angstrom": 1.391}
{"bond": "C6-O7", "length_angstrom": 1.369}
{"bond": "O7-C8", "length_angstrom": 1.409}
{"bond": "C8-C9", "length_angstrom": 1.515}
{"bond": "C9=O10", "length_angstrom": 1.205}
{"bond": "C6:C11", "length_angstrom": 1.392}
{"bond": "C11:C2", "length_angstrom": 1.390}

{"angle": "N1-C2-C3", "value_degrees": 120.2}
{"angle": "N1-C2-C11", "value_degrees": 120.4}
{"angle": "C3-C2-C11", "value_degrees": 119.3}
{"angle": "C2-C3-C4", "value_degrees": 119.7}
{"angle": "C3-C4-C5", "value_degrees": 121.7}
{"angle": "C4-C5-C6", "value_degrees": 118.1}
{"angle": "C5-C6-O7", "value_degrees": 124.2}
{"angle": "C5-C6-C11", "value_degrees": 121.0}
{"angle": "O7-C6-C11", "value_degrees": 114.8}
{"angle": "C6-O7-C8", "value_degrees": 116.7}
{"angle": "O7-C8-C9", "value_degrees": 112.1}
{"angle": "C8-C9-O10", "value_degrees": 122.7}
{"angle": "C6-C11-C2", "value_degrees": 120.3}

CN(C[N+](=O)[O-])c1cccc(Cl)c1:

{"bond": "C1-N2", "length_angstrom": 1.453}
{"bond": "N2-C3", "length_angstrom": 1.398}
{"bond": "C3-N4", "length_angstrom": 1.543}
{"bond": "N4=O5", "length_angstrom": 1.216}
{"bond": "N4-O6", "length_angstrom": 1.220}
{"bond": "N2-C7", "length_angstrom": 1.400}
{"bond": "C7:C8", "length_angstrom": 1.402}
{"bond": "C8:C9", "length_angstrom": 1.387}
{"bond": "C9:C10", "length_angstrom": 1.389}
{"bond": "C10:C11", "length_angstrom": 1.386}
{"bond": "C11-Cl12", "length_angstrom": 1.732}
{"bond": "C11:C13", "length_angstrom": 1.387}
{"bond": "C13:C7", "length_angstrom": 1.399}

{"angle": "C1-N2-C3", "value_degrees": 117.9}
{"angle": "C1-N2-C7", "value_degrees": 118.4}
{"angle": "C3-N2-C7", "value_degrees": 118.8}
{"angle": "N2-C3-N4", "value_degrees": 113.7}
{"angle": "C3-N4-O5", "value_degrees": 117.7}
{"angle": "C3-N4-O6", "value_degrees": 115.9}
{"angle": "O5-N4-O6", "value_degrees": 126.4}
{"angle": "N2-C7-C8", "value_degrees": 121.8}
{"angle": "N2-C7-C13", "value_degrees": 119.7}
{"angle": "C8-C7-C13", "value_degrees": 118.5}
{"angle": "C7-C8-C9", "value_degrees": 120.3}
{"angle": "C8-C9-C10", "value_degrees": 121.5}
{"angle": "C9-C10-C11", "value_degrees": 117.7}
{"angle": "C10-C11-Cl12", "value_degrees": 119.4}

C=Cc1cc([C@H](O)c2nnc[nH]2)cc(N)c1C(C)=O:

{"bond": "C1=C2", "length_angstrom": 1.335}
{"bond": "C2-C3", "length_angstrom": 1.477}
{"bond": "C3:C4", "length_angstrom": 1.388}
{"bond": "C4:C5", "length_angstrom": 1.397}
{"bond": "C5-C6", "length_angstrom": 1.508}
{"bond": "C6-O7", "length_angstrom": 1.419}
{"bond": "C6-C8", "length_angstrom": 1.497}
{"bond": "C8:N9", "length_angstrom": 1.308}
{"bond": "N9:N10", "length_angstrom": 1.383}
{"bond": "N10:C11", "length_angstrom": 1.306}
{"bond": "C11:N12", "length_angstrom": 1.359}
{"bond": "C5:C13", "length_angstrom": 1.378}
{"bond": "C13:C14", "length_angstrom": 1.407}
{"bond": "C14-N15", "length_angstrom": 1.370}
{"bond": "C14:C16", "length_angstrom": 1.415}
{"bond": "C16-C17", "length_angstrom": 1.487}
{"bond": "C17-C18", "length_angstrom": 1.512}
{"bond": "C17=O19", "length_angstrom": 1.223}
{"bond": "C16:C3", "length_angstrom": 1.416}
{"bond": "N12:C8", "length_angstrom": 1.361}

{"angle": "C1-C2-C3", "value_degrees": 124.3}
{"angle": "C2-C3-C4", "value_degrees": 118.0}
{"angle": "C2-C3-C16", "value_degrees": 121.9}
{"angle": "C4-C3-C16", "value_degrees": 120.0}
{"angle": "C3-C4-C5", "value_degrees": 120.6}
{"angle": "C4-C5-C6", "value_degrees": 118.7}
{"angle": "C4-C5-C13", "value_degrees": 120.1}
{"angle": "C6-C5-C13", "value_degrees": 121.2}
{"angle": "C5-C6-O7", "value_degrees": 109.1}
{"angle": "C5-C6-C8", "value_degrees": 110.4}
{"angle": "O7-C6-C8", "value_degrees": 110.5}
{"angle": "C6-C8-N9", "value_degrees": 125.2}
{"angle": "C6-C8-N12", "value_degrees": 124.5}
{"angle": "N9-C8-N12", "value_degrees": 110.2}